Relaxed molecules, calculated positions (Å). Atoms in no particular order

Positions:
H1 3.133 0.395 -0.656
N2 1.431 0.447 0.625
H3 2.918 -1.009 0.415
H4 -0.102 -0.605 2.083
C5 0.525 -0.178 -0.326
C6 1.305 1.898 0.620
H7 1.575 2.325 -0.358
H8 -1.357 -2.321 -0.739
H9 0.285 2.185 0.852
C10 2.807 0.072 0.344
C11 -2.386 -0.720 -1.845
C12 -0.873 -0.408 0.242
H13 3.463 0.535 1.079
N14 -0.743 -1.116 1.488
O15 -3.085 -1.094 -0.644
O16 -1.524 0.853 0.348
H17 -2.333 0.347 -2.018
H18 -1.639 -1.196 1.950
H19 -2.603 -1.346 -2.699
H20 0.926 -1.160 -0.579
C21 -1.666 -1.284 -0.709
H22 0.437 0.405 -1.253
H23 -2.468 0.658 0.408
H24 1.974 2.316 1.371

Bonds of each atom but hydrogen, with their lengths:
N2: C5 1.455, C6 1.456, C10 1.454
C5: N2 1.455, C12 1.526, H20 1.090, H22 1.099
C6: N2 1.456, H7 1.101, H9 1.085, H24 1.089
C10: H1 1.100, N2 1.454, H3 1.089, H13 1.089
C11: O15 1.439, H17 1.082, H19 1.081, C21 1.458
C12: C5 1.526, N14 1.439, O16 1.423, C21 1.517
N14: H4 1.013, C12 1.439, H18 1.011
O15: C11 1.439, C21 1.433
O16: C12 1.423, H23 0.966
C21: H8 1.082, C11 1.458, C12 1.517, O15 1.433

SMILES: CN(C)C[C@@](N)(O)[C@@H]1CO1

Atoms in the order of the SMILES: C6, N2, C10, C5, C12, N14, O16, C21, C11, O15

---

Positions:
C1 -1.959 2.564 -0.462
H2 -1.272 -1.196 0.501
H3 -2.758 1.118 -1.829
C4 -1.788 1.441 -1.452
H5 1.976 -1.051 3.322
C6 -1.050 0.218 -0.925
H7 3.444 -2.558 2.017
H8 0.420 0.489 2.140
H9 -2.430 3.425 -0.933
C10 1.845 -1.008 -0.544
C11 2.763 -1.890 1.509
O12 -0.733 -0.653 -1.982
C13 1.062 -0.184 1.588
N14 -1.839 -0.508 0.021
C15 1.018 -0.172 0.198
H16 1.794 -0.975 -1.622
H17 -1.008 2.853 -0.022
H18 -1.431 -1.313 -1.997
O19 0.185 0.730 -0.428
H20 -1.205 1.817 -2.292
H21 -2.258 0.114 0.699
F22 -2.795 2.170 0.589
H23 3.363 -2.516 -0.455
C24 1.938 -1.045 2.242
C25 2.715 -1.867 0.118

Bonds of each atom but hydrogen, with their lengths:
C1: C4 1.507, H9 1.089, H17 1.087, F22 1.400
C4: C1 1.507, H3 1.090, C6 1.523, H20 1.089
C6: C4 1.523, O12 1.406, N14 1.430, O19 1.426
C10: C15 1.390, H16 1.080, C25 1.390
C11: H7 1.081, C24 1.390, C25 1.392
O12: C6 1.406, H18 0.961
C13: H8 1.082, C15 1.391, C24 1.392
N14: H2 1.013, C6 1.430, H21 1.011
C15: C10 1.390, C13 1.391, O19 1.378
O19: C6 1.426, C15 1.378
F22: C1 1.400
C24: H5 1.081, C11 1.390, C13 1.392
C25: C10 1.390, C11 1.392, H23 1.081

Aromatic bonds: C10:C15, C10:C25, C11:C24, C11:C25, C13:C15, C13:C24

SMILES: N[C@@](O)(CCF)Oc1ccccc1

Atoms in the order of the SMILES: N14, C6, O12, C4, C1, F22, O19, C15, C10, C25, C11, C24, C13